# Computed vibrations of CC(=O)O[C@H]1NC(=O)[C@@H]1B(O)O, C5H8BNO5 (gas phase, harmonic)

Vibrational wavenumbers, cm⁻¹: 47, 57, 62, 81, 114, 120, 144, 206, 275, 335, 374, 437, 488, 515, 557, 568, 608, 630, 666, 708, 713, 770, 861, 925, 964, 998, 1016, 1034, 1070, 1076, 1081, 1107, 1156, 1170, 1227, 1277, 1297, 1387, 1390, 1404, 1428, 1456, 1480, 1488, 1800, 1840, 3068, 3093, 3124, 3144, 3184, 3623, 3754, 3848
Zero-point energy: 4.045 eV
Entropy at 298.15 K (vibrations below 60 cm^-1 counted as 60): 464.3 J/(mol K)
Rotational constants (GHz): 1.708, 0.540, 0.450